Reaction energies (calculated, gas phase, 298.15 K, ±3 kJ/mol)

{"reaction": "C=COC(C=Cc1ccncc1)CC + hydrogen chloride (Cl) → C=COC(CC)C(Cl)Cc1ccncc1", "reaction_enthalpy_kj_per_mol": -54, "gibbs_energy_of_reaction_kj_per_mol": -9}
{"reaction": "C=COC(C=Cc1ccncc1)CC + hydrogen ([H][H]) → CCOC(C=Cc1ccncc1)CC", "reaction_enthalpy_kj_per_mol": -116, "gibbs_energy_of_reaction_kj_per_mol": -83}